Computed conformers of C[C@@H](c1cccnc1)[C@@H]1CC[C@@H]2[C@@H](CC[C@@H]2N)C1 (isolated molecules, atoms numbered as in the SMILES, hydrogens last, ±0.4 kJ/mol):

conformer: shape | ΔE (kJ/mol)
- 1: C1-C2-C3-C4 62°; C1-C2-C9-C10 179°; C15-C16-N17-H39 179°; C2 on C9 equatorial; C16 on C12 equatorial; C14 on C13 axial | 0.0
- 2: C1-C2-C3-C4 65°; C1-C2-C9-C10 179°; C15-C16-N17-H39 -50°; C2 on C9 equatorial; C16 on C12 equatorial; C14 on C13 axial | 1.1
- 3: C1-C2-C3-C4 46°; C1-C2-C9-C10 -66°; C15-C16-N17-H39 -63°; C2 on C9 equatorial; C16 on C12 equatorial; C14 on C13 axial | 2.3
- 4: C1-C2-C3-C4 -134°; C1-C2-C9-C10 -65°; C15-C16-N17-H39 -63°; C2 on C9 equatorial; C16 on C12 equatorial; C14 on C13 axial | 3.6
- 5: C1-C2-C3-C4 -134°; C1-C2-C9-C10 -65°; C15-C16-N17-H39 67°; C2 on C9 equatorial; C16 on C12 equatorial; C14 on C13 axial | 4.8